# Calculated conformers (isolated molecules, atoms numbered as in the SMILES, hydrogens last, ±0.4 kJ/mol)

## O/N=C/c1nncs1

| conformer | shape | ΔE (kJ/mol) |
| --- | --- | --- |
| 1 | H9-O1-N2-C3 -180°; N2-C3-C4-N5 -180° | 0.00 |
| 2 | H9-O1-N2-C3 180°; N2-C3-C4-N5 0° | 20.71 |

## O/N=C\c1nncs1

| conformer | shape | ΔE (kJ/mol) |
| --- | --- | --- |
| 1 | H9-O1-N2-C3 -180°; N2-C3-C4-N5 180° | 0.00 |
| 2 | H9-O1-N2-C3 0°; N2-C3-C4-N5 0°; hydrogen bond O1-H···N5 1.78 Å | 9.00 |
| 3 | H9-O1-N2-C3 -180°; N2-C3-C4-N5 -1° | 26.16 |

## O/N=C/c1nnn(C(F)F)n1

| conformer | shape | ΔE (kJ/mol) |
| --- | --- | --- |
| 1 | H12-O1-N2-C3 -180°; N2-C3-C4-N5 2°; N6-N7-C8-F9 121° | 0.00 |
| 2 | H12-O1-N2-C3 180°; N2-C3-C4-N5 -179°; N6-N7-C8-F9 122° | 0.08 |
| 3 | H12-O1-N2-C3 180°; N2-C3-C4-N5 179°; N6-N7-C8-F9 -60° | 2.65 |
| 4 | H12-O1-N2-C3 180°; N2-C3-C4-N5 0°; N6-N7-C8-F9 -59° | 4.09 |

## O/N=C/c1nnnc(CC(F)(F)F)c1F

| conformer | shape | ΔE (kJ/mol) |
| --- | --- | --- |
| 1 | H16-O1-N2-C3 180°; N2-C3-C4-N5 -177°; N7-C8-C9-C10 -94°; C8-C9-C10-F11 -179° | 0.00 |
| 2 | H16-O1-N2-C3 180°; N2-C3-C4-N5 1°; N7-C8-C9-C10 96°; C8-C9-C10-F11 -61° | 9.20 |

## O/N=C/c1nnoc1C(F)F

| conformer | shape | ΔE (kJ/mol) |
| --- | --- | --- |
| 1 | H12-O1-N2-C3 -179°; N2-C3-C4-N5 -178°; O7-C8-C9-F10 65° | 0.00 |
| 2 | H12-O1-N2-C3 -180°; N2-C3-C4-N5 -180°; O7-C8-C9-F10 120° | 6.94 |
| 3 | H12-O1-N2-C3 180°; N2-C3-C4-N5 -1°; O7-C8-C9-F10 121° | 8.89 |

## O/N=C\c1nnoc1C(F)F

| conformer | shape | ΔE (kJ/mol) |
| --- | --- | --- |
| 1 | H12-O1-N2-C3 -179°; N2-C3-C4-N5 153°; O7-C8-C9-F10 5° | 0.00 |
| 2 | H12-O1-N2-C3 -180°; N2-C3-C4-N5 145°; O7-C8-C9-F10 146° | 5.74 |
| 3 | H12-O1-N2-C3 180°; N2-C3-C4-N5 -2°; O7-C8-C9-F10 156° | 10.00 |
| 4 | H12-O1-N2-C3 -180°; N2-C3-C4-N5 1°; O7-C8-C9-F10 121° | 10.30 |